Conformers (computed, isolated molecules, atoms numbered as in the SMILES, hydrogens last, ±0.4 kJ/mol)

C=CCN/C=C\c1ccncc1:

conformer: shape | relative energy (kJ/mol)
1: C1-C2-C3-N4 0°; C2-C3-N4-C5 75°; C3-N4-C5-C6 -156°; C5-C6-C7-C8 150° | 0.00
2: C1-C2-C3-N4 120°; C2-C3-N4-C5 167°; C3-N4-C5-C6 156°; C5-C6-C7-C8 29° | 2.19
3: C1-C2-C3-N4 122°; C2-C3-N4-C5 78°; C3-N4-C5-C6 -155°; C5-C6-C7-C8 151° | 2.68
4: C1-C2-C3-N4 125°; C2-C3-N4-C5 -68°; C3-N4-C5-C6 -158°; C5-C6-C7-C8 153° | 3.00
5: C1-C2-C3-N4 8°; C2-C3-N4-C5 -167°; C3-N4-C5-C6 -156°; C5-C6-C7-C8 152° | 3.67

C=CN[C@@H](Br)C=C:

1: C1-C2-N3-C4 5°; C2-N3-C4-Br5 70°; N3-C4-C6-C7 12° | 0.00
2: C1-C2-N3-C4 -152°; C2-N3-C4-Br5 70°; N3-C4-C6-C7 10° | 0.83
3: C1-C2-N3-C4 5°; C2-N3-C4-Br5 69°; N3-C4-C6-C7 130° | 1.79
4: C1-C2-N3-C4 -154°; C2-N3-C4-Br5 68°; N3-C4-C6-C7 129° | 3.74
5: C1-C2-N3-C4 -10°; C2-N3-C4-Br5 -58°; N3-C4-C6-C7 13° | 11.43

C=CN[C@@H](C#N)C=C:

1: C1-C2-N3-C4 11°; C2-N3-C4-C5 64°; N3-C4-C7-C8 -120° | 0.00
2: C1-C2-N3-C4 -145°; C2-N3-C4-C5 67°; N3-C4-C7-C8 -124° | 4.28
3: C1-C2-N3-C4 11°; C2-N3-C4-C5 65°; N3-C4-C7-C8 15° | 5.13
4: C1-C2-N3-C4 -15°; C2-N3-C4-C5 76°; N3-C4-C7-C8 115° | 8.03
5: C1-C2-N3-C4 -12°; C2-N3-C4-C5 -56°; N3-C4-C7-C8 -139° | 8.08

C=CN[C@@H](C=C)C(C)=O:

1: C1-C2-N3-C4 -18°; C2-N3-C4-C5 85°; N3-C4-C5-C6 9°; N3-C4-C7-C8 -176°; hydrogen bond N3-H···O9 2.10 Å | 0.00
2: C1-C2-N3-C4 150°; C2-N3-C4-C5 76°; N3-C4-C5-C6 -122°; N3-C4-C7-C8 -172° | 8.57
3: C1-C2-N3-C4 -153°; C2-N3-C4-C5 51°; N3-C4-C5-C6 -126°; N3-C4-C7-C8 158° | 10.22
4: C1-C2-N3-C4 -10°; C2-N3-C4-C5 174°; N3-C4-C5-C6 140°; N3-C4-C7-C8 -37° | 10.23
5: C1-C2-N3-C4 12°; C2-N3-C4-C5 68°; N3-C4-C5-C6 112°; N3-C4-C7-C8 154° | 12.41

C=CN[C@@H](C=C)C(C)C:

1: C1-C2-N3-C4 8°; C2-N3-C4-C5 76°; N3-C4-C5-C6 2°; N3-C4-C7-C8 66° | 0.00
2: C1-C2-N3-C4 12°; C2-N3-C4-C5 67°; N3-C4-C5-C6 -128°; N3-C4-C7-C8 -69° | 2.96
3: C1-C2-N3-C4 -148°; C2-N3-C4-C5 66°; N3-C4-C5-C6 -113°; N3-C4-C7-C8 -179° | 3.15
4: C1-C2-N3-C4 17°; C2-N3-C4-C5 122°; N3-C4-C5-C6 -16°; N3-C4-C7-C8 63° | 3.57
5: C1-C2-N3-C4 -11°; C2-N3-C4-C5 165°; N3-C4-C5-C6 -131°; N3-C4-C7-C8 -69° | 3.71

C=CN[C@@H](C=C)C(F)F:

1: C1-C2-N3-C4 -17°; C2-N3-C4-C5 81°; N3-C4-C5-C6 8°; N3-C4-C7-F8 174° | 0.00
2: C1-C2-N3-C4 -152°; C2-N3-C4-C5 80°; N3-C4-C5-C6 -7°; N3-C4-C7-F8 -65° | 1.03
3: C1-C2-N3-C4 145°; C2-N3-C4-C5 162°; N3-C4-C5-C6 -12°; N3-C4-C7-F8 175° | 2.54
4: C1-C2-N3-C4 12°; C2-N3-C4-C5 73°; N3-C4-C5-C6 -123°; N3-C4-C7-F8 -56° | 3.73
5: C1-C2-N3-C4 21°; C2-N3-C4-C5 -73°; N3-C4-C5-C6 -11°; N3-C4-C7-F8 58° | 6.54